Electron affinities of radicals (computed, gas phase, 298.15 K, ±1.9 kJ/mol)

radical	anion	electron affinity (kJ/mol)
CCC1=NC(Cl)=C[N]1	CCc1nc(Cl)c[n-]1	263.2